Bond lengths and angles (calculated, gas phase, atoms numbered as in the SMILES, hydrogens last)

**Cc1ccc(O[C@@H](O)S(=O)(=O)N[C@]23CCCC[C@H]2CCC3)nn1**

bond,length (Å)
C1-C2,1.497
C2:C3,1.410
C3:C4,1.365
C4:C5,1.402
C5-O6,1.359
O6-C7,1.412
C7-O8,1.365
C7-S9,1.835
S9=O10,1.427
S9=O11,1.435
S9-N12,1.620
N12-C13,1.476
C13-C14,1.529
C14-C15,1.523
C15-C16,1.524
C16-C17,1.526
C17-C18,1.526
C18-C19,1.535
C19-C20,1.548
C20-C21,1.537
C5:N22,1.311
N22:N23,1.344
N23:C2,1.323
C18-C13,1.540
C21-C13,1.532

angle,value (degrees)
C1-C2-C3,121.3
C1-C2-N23,116.7
C3-C2-N23,122.0
C2-C3-C4,118.4
C3-C4-C5,115.9
C4-C5-O6,116.3
C4-C5-N22,124.2
O6-C5-N22,119.5
C5-O6-C7,117.4
O6-C7-O8,109.8
O6-C7-S9,106.3
O8-C7-S9,109.5
C7-S9-O10,107.4
C7-S9-O11,104.5

**CS(=O)(=O)c1nccc(/C=N/c2nc3ccnc(C=O)c3[nH]2)n1**

bond,length (Å)
C1-S2,1.761
S2=O3,1.430
S2=O4,1.430
S2-C5,1.799
C5:N6,1.324
N6:C7,1.341
C7:C8,1.382
C8:C9,1.395
C9-C10,1.471
C10=N11,1.279
N11-C12,1.389
C12:N13,1.314
N13:C14,1.377
C14:C15,1.393
C15:C16,1.390
C16:N17,1.345
N17:C18,1.332
C18-C19,1.472
C19=O20,1.215
C18:C21,1.392
C21:N22,1.365
C9:N23,1.335
N23:C5,1.326
N22:C12,1.366
C21:C14,1.405

angle,value (degrees)
C1-S2-O3,108.7
C1-S2-O4,108.7
C1-S2-C5,103.5
O3-S2-O4,120.6
O3-S2-C5,107.1
O4-S2-C5,107.0
S2-C5-N6,117.9
S2-C5-N23,113.6
N6-C5-N23,128.5
C5-N6-C7,115.1
N6-C7-C8,122.2
C7-C8-C9,116.8
C8-C9-C10,122.6
C8-C9-N23,121.8

**N#Cc1cccc2cc(S)[nH]c12**

bond,length (Å)
N1#C2,1.159
C2-C3,1.429
C3:C4,1.390
C4:C5,1.401
C5:C6,1.385
C6:C7,1.400
C7:C8,1.432
C8:C9,1.369
C9-S10,1.749
C9:N11,1.383
N11:C12,1.364
C12:C3,1.400
C12:C7,1.412

angle,value (degrees)
N1-C2-C3,176.7
C2-C3-C4,122.6
C2-C3-C12,119.6
C4-C3-C12,117.9
C3-C4-C5,120.7
C4-C5-C6,121.3
C5-C6-C7,119.2
C6-C7-C8,134.4
C6-C7-C12,119.0
C8-C7-C12,106.6
C7-C8-C9,107.0
C8-C9-S10,129.3
C8-C9-N11,109.4
S10-C9-N11,121.2

**O=C[C@@H]1C(=O)NC(=O)[C@@H]1CCO**

bond,length (Å)
O1=C2,1.206
C2-C3,1.513
C3-C4,1.515
C4=O5,1.203
C4-N6,1.384
N6-C7,1.383
C7=O8,1.205
C7-C9,1.523
C9-C10,1.537
C10-C11,1.514
C11-O12,1.426
C9-C3,1.542

angle,value (degrees)
O1-C2-C3,122.2
C2-C3-C4,113.3
C2-C3-C9,118.5
C4-C3-C9,105.3
C3-C4-O5,127.6
C3-C4-N6,106.8
O5-C4-N6,125.6
C4-N6-C7,114.3
N6-C7-O8,125.0
N6-C7-C9,107.9
O8-C7-C9,127.0
C7-C9-C10,109.0
C7-C9-C3,103.4
C10-C9-C3,117.2

**O=C[C@@H]1C(=O)NC(=O)[C@H]1CCO**

bond,length (Å)
O1=C2,1.208
C2-C3,1.509
C3-C4,1.525
C4=O5,1.204
C4-N6,1.376
N6-C7,1.393
C7=O8,1.201
C7-C9,1.519
C9-C10,1.522
C10-C11,1.522
C11-O12,1.412
C9-C3,1.528

angle,value (degrees)
O1-C2-C3,123.2
C2-C3-C4,111.0
C2-C3-C9,116.2
C4-C3-C9,105.9
C3-C4-O5,126.9
C3-C4-N6,106.7
O5-C4-N6,126.4
C4-N6-C7,114.5
N6-C7-O8,124.5
N6-C7-C9,107.7
O8-C7-C9,127.7
C7-C9-C10,112.3
C7-C9-C3,104.1
C10-C9-C3,116.1

**CP(C)C/C(O)=C\[Si](C)(C)C**

bond,length (Å)
C1-P2,1.836
P2-C3,1.835
P2-C4,1.869
C4-C5,1.489
C5-O6,1.369
C5=C7,1.343
C7-Si8,1.858
Si8-C9,1.868
Si8-C10,1.871
Si8-C11,1.872

angle,value (degrees)
C1-P2-C3,99.2
C1-P2-C4,101.1
C3-P2-C4,101.8
P2-C4-C5,117.1
C4-C5-O6,110.9
C4-C5-C7,125.9
O6-C5-C7,123.1
C5-C7-Si8,127.8
C7-Si8-C9,106.3
C7-Si8-C10,111.3
C7-Si8-C11,112.6
C9-Si8-C10,108.9
C9-Si8-C11,108.8
C10-Si8-C11,108.9